Bond lengths and angles, calculated (gas phase, atoms numbered as in the SMILES, hydrogens last)

**COC(=O)[C@@H]1CC[C@@](C=O)(OC(F)(F)F)C[C@]1(C)S(C)(=O)=O**

bond: length (Å)
C1-O2: 1.436
O2-C3: 1.342
C3=O4: 1.203
C3-C5: 1.519
C5-C6: 1.539
C6-C7: 1.525
C7-C8: 1.517
C8-C9: 1.530
C9=O10: 1.201
C8-O11: 1.458
O11-C12: 1.339
C12-F13: 1.322
C12-F14: 1.340
C12-F15: 1.338
C8-C16: 1.529
C16-C17: 1.539
C17-C18: 1.530
C17-S19: 1.825
S19-C20: 1.768
S19=O21: 1.435
S19=O22: 1.437
C17-C5: 1.548
C1-H23: 1.087
C1-H24: 1.086
C1-H25: 1.084
C5-H26: 1.090
C6-H27: 1.090
C6-H28: 1.089
C7-H29: 1.088
C7-H30: 1.088
C9-H31: 1.104
C16-H32: 1.091
C16-H33: 1.092
C18-H34: 1.090
C18-H35: 1.084
C18-H36: 1.087
C20-H37: 1.085
C20-H38: 1.086
C20-H39: 1.088

angle: value (degrees)
C1-O2-C3: 113.9
O2-C3-O4: 123.6
O2-C3-C5: 110.9
O4-C3-C5: 125.5
C3-C5-C6: 109.8
C3-C5-C17: 113.8
C6-C5-C17: 109.6
C5-C6-C7: 113.6
C6-C7-C8: 113.0
C7-C8-C9: 112.1
C7-C8-O11: 114.8
C7-C8-C16: 111.5
C9-C8-O11: 106.8
C9-C8-C16: 106.1

**COC(=O)[C@@H]1CC[C@](C=O)(OC(F)(F)F)C[C@@]1(C)S(C)(=O)=O**

bond: length (Å)
C1-O2: 1.435
O2-C3: 1.341
C3=O4: 1.203
C3-C5: 1.514
C5-C6: 1.530
C6-C7: 1.521
C7-C8: 1.521
C8-C9: 1.529
C9=O10: 1.203
C8-O11: 1.449
O11-C12: 1.341
C12-F13: 1.336
C12-F14: 1.320
C12-F15: 1.340
C8-C16: 1.532
C16-C17: 1.536
C17-C18: 1.532
C17-S19: 1.824
S19-C20: 1.770
S19=O21: 1.436
S19=O22: 1.436
C17-C5: 1.546
C1-H23: 1.087
C1-H24: 1.086
C1-H25: 1.084
C5-H26: 1.092
C6-H27: 1.088
C6-H28: 1.090
C7-H29: 1.088
C7-H30: 1.092
C9-H31: 1.103
C16-H32: 1.092
C16-H33: 1.090
C18-H34: 1.089
C18-H35: 1.086
C18-H36: 1.085
C20-H37: 1.086
C20-H38: 1.086
C20-H39: 1.088

angle: value (degrees)
C1-O2-C3: 114.1
O2-C3-O4: 124.1
O2-C3-C5: 111.2
O4-C3-C5: 124.7
C3-C5-C6: 110.0
C3-C5-C17: 112.9
C6-C5-C17: 110.0
C5-C6-C7: 110.8
C6-C7-C8: 112.9
C7-C8-C9: 111.8
C7-C8-O11: 114.6
C7-C8-C16: 111.3
C9-C8-O11: 107.7
C9-C8-C16: 105.7

**CC(=O)O[C@@H](O)C(=O)CC=O**

bond: length (Å)
C1-C2: 1.497
C2=O3: 1.207
C2-O4: 1.346
O4-C5: 1.454
C5-O6: 1.361
C5-C7: 1.535
C7=O8: 1.208
C7-C9: 1.505
C9-C10: 1.511
C10=O11: 1.205
C1-H12: 1.087
C1-H13: 1.084
C1-H14: 1.088
C5-H15: 1.086
O6-H16: 0.968
C9-H17: 1.090
C9-H18: 1.091
C10-H19: 1.100

angle: value (degrees)
C1-C2-O3: 125.5
C1-C2-O4: 111.0
O3-C2-O4: 123.5
C2-O4-C5: 116.8
O4-C5-O6: 108.4
O4-C5-C7: 106.1
O6-C5-C7: 110.7
C5-C7-O8: 118.5
C5-C7-C9: 118.4
O8-C7-C9: 123.1
C7-C9-C10: 111.8
C9-C10-O11: 122.8

**OB(O)C(F)(F)c1ncccn1**

bond: length (Å)
O1-B2: 1.350
B2-O3: 1.344
B2-C4: 1.623
C4-F5: 1.381
C4-F6: 1.362
C4-C7: 1.518
C7:N8: 1.337
N8:C9: 1.333
C9:C10: 1.386
C10:C11: 1.386
C11:N12: 1.335
N12:C7: 1.326
O1-H13: 0.959
O3-H14: 0.968
C9-H15: 1.082
C10-H16: 1.079
C11-H17: 1.082

angle: value (degrees)
O1-B2-O3: 120.1
O1-B2-C4: 118.9
O3-B2-C4: 121.0
B2-C4-F5: 107.6
B2-C4-F6: 109.9
B2-C4-C7: 116.9
F5-C4-F6: 106.0
F5-C4-C7: 106.2
F6-C4-C7: 109.6
C4-C7-N8: 114.3
C4-C7-N12: 118.7
N8-C7-N12: 127.0
C7-N8-C9: 116.3
N8-C9-C10: 121.8

**CC(C)[C@@H]1CC[C@@H]1NC(=O)[C@@H]1C[C@](Cl)([N+](=O)[O-])C[C@@H]2SCS[C@H]21**

bond: length (Å)
C1-C2: 1.524
C2-C3: 1.524
C2-C4: 1.517
C4-C5: 1.546
C5-C6: 1.545
C6-C7: 1.546
C7-N8: 1.450
N8-C9: 1.351
C9=O10: 1.220
C9-C11: 1.525
C11-C12: 1.528
C12-C13: 1.518
C13-Cl14: 1.786
C13-N15: 1.533
N15=O16: 1.216
N15-O17: 1.219
C13-C18: 1.521
C18-C19: 1.520
C19-S20: 1.803
S20-C21: 1.804
C21-S22: 1.829
S22-C23: 1.819
C7-C4: 1.552
C23-C11: 1.530
C23-C19: 1.520
C1-H24: 1.092
C1-H25: 1.090
C1-H26: 1.090
C2-H27: 1.098
C3-H28: 1.090
C3-H29: 1.091
C3-H30: 1.090
C4-H31: 1.094
C5-H32: 1.091
C5-H33: 1.087
C6-H34: 1.087
C6-H35: 1.088
C7-H36: 1.087
N8-H37: 1.005
C11-H38: 1.093
C12-H39: 1.092
C12-H40: 1.087
C18-H41: 1.087
C18-H42: 1.092
C19-H43: 1.093
C21-H44: 1.087
C21-H45: 1.087
C23-H46: 1.092

angle: value (degrees)
C1-C2-C3: 111.2
C1-C2-C4: 111.0
C3-C2-C4: 109.8
C2-C4-C5: 120.0
C2-C4-C7: 121.4
C5-C4-C7: 88.6
C4-C5-C6: 88.3
C5-C6-C7: 88.9
C6-C7-N8: 112.6
C6-C7-C4: 88.0
N8-C7-C4: 112.1
C7-N8-C9: 120.9
N8-C9-O10: 123.1
N8-C9-C11: 115.0

**CC(C)[C@@H]1CC[C@H]1NC(=O)[C@@H]1C[C@@](Cl)([N+](=O)[O-])C[C@@H]2SCS[C@H]21**

bond: length (Å)
C1-C2: 1.524
C2-C3: 1.524
C2-C4: 1.515
C4-C5: 1.548
C5-C6: 1.544
C6-C7: 1.538
C7-N8: 1.440
N8-C9: 1.352
C9=O10: 1.221
C9-C11: 1.526
C11-C12: 1.532
C12-C13: 1.515
C13-Cl14: 1.776
C13-N15: 1.543
N15=O16: 1.217
N15-O17: 1.218
C13-C18: 1.520
C18-C19: 1.521
C19-S20: 1.802
S20-C21: 1.803
C21-S22: 1.829
S22-C23: 1.820
C7-C4: 1.549
C23-C11: 1.531
C23-C19: 1.521
C1-H24: 1.090
C1-H25: 1.092
C1-H26: 1.090
C2-H27: 1.096
C3-H28: 1.090
C3-H29: 1.090
C3-H30: 1.092
C4-H31: 1.096
C5-H32: 1.090
C5-H33: 1.086
C6-H34: 1.087
C6-H35: 1.091
C7-H36: 1.089
N8-H37: 1.007
C11-H38: 1.092
C12-H39: 1.090
C12-H40: 1.086
C18-H41: 1.091
C18-H42: 1.087
C19-H43: 1.095
C21-H44: 1.087
C21-H45: 1.087
C23-H46: 1.092

angle: value (degrees)
C1-C2-C3: 111.1
C1-C2-C4: 110.2
C3-C2-C4: 111.5
C2-C4-C5: 119.0
C2-C4-C7: 119.4
C5-C4-C7: 87.5
C4-C5-C6: 88.7
C5-C6-C7: 88.1
C6-C7-N8: 117.0
C6-C7-C4: 88.8
N8-C7-C4: 119.8
C7-N8-C9: 123.7
N8-C9-O10: 123.9
N8-C9-C11: 114.7